Computed bond lengths and angles (gas phase, atoms numbered as in the SMILES, hydrogens last)

CP(C)[C@H]1N[C@](O)(P(C)C)[C@H](C#N)C[C@@H]1C(=O)O

| bond | length (Å) |
| --- | --- |
| C1-P2 | 1.834 |
| P2-C3 | 1.838 |
| P2-C4 | 1.862 |
| C4-N5 | 1.464 |
| N5-C6 | 1.461 |
| C6-O7 | 1.408 |
| C6-P8 | 1.901 |
| P8-C9 | 1.838 |
| P8-C10 | 1.834 |
| C6-C11 | 1.543 |
| C11-C12 | 1.464 |
| C12#N13 | 1.156 |
| C11-C14 | 1.532 |
| C14-C15 | 1.530 |
| C15-C16 | 1.508 |
| C16=O17 | 1.202 |
| C16-O18 | 1.348 |
| C15-C4 | 1.532 |

| angle | value (degrees) |
| --- | --- |
| C1-P2-C3 | 99.9 |
| C1-P2-C4 | 101.3 |
| C3-P2-C4 | 100.1 |
| P2-C4-N5 | 113.7 |
| P2-C4-C15 | 110.3 |
| N5-C4-C15 | 107.8 |
| C4-N5-C6 | 116.2 |
| N5-C6-O7 | 106.9 |
| N5-C6-P8 | 112.6 |
| N5-C6-C11 | 105.8 |
| O7-C6-P8 | 108.7 |
| O7-C6-C11 | 110.4 |
| P8-C6-C11 | 112.3 |
| C6-P8-C9 | 97.6 |

CP(C)[C@H]1N[C@](O)(P(C)C)[C@@H](C#N)C[C@H]1C(=O)O

| bond | length (Å) |
| --- | --- |
| C1-P2 | 1.836 |
| P2-C3 | 1.834 |
| P2-C4 | 1.888 |
| C4-N5 | 1.462 |
| N5-C6 | 1.448 |
| C6-O7 | 1.424 |
| C6-P8 | 1.886 |
| P8-C9 | 1.835 |
| P8-C10 | 1.830 |
| C6-C11 | 1.542 |
| C11-C12 | 1.463 |
| C12#N13 | 1.156 |
| C11-C14 | 1.535 |
| C14-C15 | 1.520 |
| C15-C16 | 1.506 |
| C16=O17 | 1.202 |
| C16-O18 | 1.349 |
| C15-C4 | 1.537 |

| angle | value (degrees) |
| --- | --- |
| C1-P2-C3 | 99.0 |
| C1-P2-C4 | 101.6 |
| C3-P2-C4 | 97.6 |
| P2-C4-N5 | 113.1 |
| P2-C4-C15 | 114.1 |
| N5-C4-C15 | 106.5 |
| C4-N5-C6 | 118.8 |
| N5-C6-O7 | 115.4 |
| N5-C6-P8 | 103.2 |
| N5-C6-C11 | 106.6 |
| O7-C6-P8 | 103.2 |
| O7-C6-C11 | 110.8 |
| P8-C6-C11 | 117.8 |
| C6-P8-C9 | 101.8 |

CP(C)[C@H]1N[C@@](O)(P(C)C)[C@H](C#N)C[C@H]1C(=O)O

| bond | length (Å) |
| --- | --- |
| C1-P2 | 1.842 |
| P2-C3 | 1.836 |
| P2-C4 | 1.865 |
| C4-N5 | 1.464 |
| N5-C6 | 1.435 |
| C6-O7 | 1.434 |
| C6-P8 | 1.883 |
| P8-C9 | 1.837 |
| P8-C10 | 1.835 |
| C6-C11 | 1.543 |
| C11-C12 | 1.464 |
| C12#N13 | 1.157 |
| C11-C14 | 1.535 |
| C14-C15 | 1.527 |
| C15-C16 | 1.511 |
| C16=O17 | 1.203 |
| C16-O18 | 1.349 |
| C15-C4 | 1.536 |

| angle | value (degrees) |
| --- | --- |
| C1-P2-C3 | 98.4 |
| C1-P2-C4 | 97.1 |
| C3-P2-C4 | 98.3 |
| P2-C4-N5 | 108.0 |
| P2-C4-C15 | 115.2 |
| N5-C4-C15 | 108.9 |
| C4-N5-C6 | 115.4 |
| N5-C6-O7 | 108.8 |
| N5-C6-P8 | 112.4 |
| N5-C6-C11 | 107.7 |
| O7-C6-P8 | 107.3 |
| O7-C6-C11 | 110.4 |
| P8-C6-C11 | 110.3 |
| C6-P8-C9 | 99.2 |

CP(C)[C@H]1N[C@H]([N+](=O)[O-])[C@H]1CN

| bond | length (Å) |
| --- | --- |
| C1-P2 | 1.835 |
| P2-C3 | 1.837 |
| P2-C4 | 1.847 |
| C4-N5 | 1.487 |
| N5-C6 | 1.433 |
| C6-N7 | 1.522 |
| N7=O8 | 1.221 |
| N7-O9 | 1.219 |
| C6-C10 | 1.539 |
| C10-C11 | 1.518 |
| C11-N12 | 1.462 |
| C10-C4 | 1.558 |

| angle | value (degrees) |
| --- | --- |
| C1-P2-C3 | 99.9 |
| C1-P2-C4 | 97.0 |
| C3-P2-C4 | 98.2 |
| P2-C4-N5 | 113.6 |
| P2-C4-C10 | 121.1 |
| N5-C4-C10 | 87.9 |
| C4-N5-C6 | 91.4 |
| N5-C6-N7 | 114.2 |
| N5-C6-C10 | 90.5 |
| N7-C6-C10 | 109.9 |
| C6-N7-O8 | 118.5 |
| C6-N7-O9 | 115.7 |
| O8-N7-O9 | 125.7 |
| C6-C10-C11 | 112.3 |

CP(C)[C@H]1N[C@H]([N+](=O)[O-])[C@@H]1CN

| bond | length (Å) |
| --- | --- |
| C1-P2 | 1.834 |
| P2-C3 | 1.837 |
| P2-C4 | 1.842 |
| C4-N5 | 1.491 |
| N5-C6 | 1.434 |
| C6-N7 | 1.524 |
| N7=O8 | 1.222 |
| N7-O9 | 1.219 |
| C6-C10 | 1.547 |
| C10-C11 | 1.510 |
| C11-N12 | 1.459 |
| C10-C4 | 1.547 |

| angle | value (degrees) |
| --- | --- |
| C1-P2-C3 | 99.1 |
| C1-P2-C4 | 100.3 |
| C3-P2-C4 | 97.8 |
| P2-C4-N5 | 118.8 |
| P2-C4-C10 | 118.1 |
| N5-C4-C10 | 88.2 |
| C4-N5-C6 | 91.4 |
| N5-C6-N7 | 113.8 |
| N5-C6-C10 | 90.3 |
| N7-C6-C10 | 109.9 |
| C6-N7-O8 | 115.8 |
| C6-N7-O9 | 118.8 |
| O8-N7-O9 | 125.4 |
| C6-C10-C11 | 120.8 |

CP(C)[C@H]1N[C@H]([N+](=O)[O-])C[C@@H]1C#N

| bond | length (Å) |
| --- | --- |
| C1-P2 | 1.838 |
| P2-C3 | 1.836 |
| P2-C4 | 1.856 |
| C4-N5 | 1.464 |
| N5-C6 | 1.415 |
| C6-N7 | 1.553 |
| N7=O8 | 1.220 |
| N7-O9 | 1.218 |
| C6-C10 | 1.530 |
| C10-C11 | 1.548 |
| C11-C12 | 1.459 |
| C12#N13 | 1.156 |
| C11-C4 | 1.538 |

| angle | value (degrees) |
| --- | --- |
| C1-P2-C3 | 98.8 |
| C1-P2-C4 | 97.7 |
| C3-P2-C4 | 98.7 |
| P2-C4-N5 | 110.8 |
| P2-C4-C11 | 114.0 |
| N5-C4-C11 | 99.9 |
| C4-N5-C6 | 107.5 |
| N5-C6-N7 | 112.3 |
| N5-C6-C10 | 105.7 |
| N7-C6-C10 | 108.9 |
| C6-N7-O8 | 117.9 |
| C6-N7-O9 | 116.3 |
| O8-N7-O9 | 125.8 |
| C6-C10-C11 | 103.6 |